## Computed isomers (isolated molecules, 298.15 K, machine-learned potential, ±1 kJ/mol)

### C11H16O3

| isomer | relative enthalpy (kJ/mol) |
| --- | --- |
| C=C[C@H](OC/C=C\CC(=O)O)C(=C)C | 4 |
| C=C[C@H](OC/C=C/CC(=O)O)C(=C)C | 0 |

### C17H18ClNO3S2

| isomer | relative enthalpy (kJ/mol) |
| --- | --- |
| CSc1ccc(C#C[C@]2(C(N)=O)CC[C@@]2(Cl)/C=C\S(C)(=O)=O)cc1 | 26 |
| CSc1ccc(C#C[C@]2(C(N)=O)CC[C@]2(Cl)/C=C\S(C)(=O)=O)cc1 | 20 |
| CSc1ccc(C#C[C@]2(C(N)=O)CC[C@@]2(Cl)/C=C/S(C)(=O)=O)cc1 | 9 |
| CSc1ccc(C#C[C@]2(C(N)=O)CC[C@]2(Cl)/C=C/S(C)(=O)=O)cc1 | 0 |

### C7H9NO3

| isomer | relative enthalpy (kJ/mol) |
| --- | --- |
| N#CC[C@H](C[C@H]1CO1)C(=O)O | 1 |
| N#CC[C@H](C[C@@H]1CO1)C(=O)O | 0 |

### C12H11NO2

| isomer | relative enthalpy (kJ/mol) |
| --- | --- |
| N#C[C@H]1CC[C@@H](Oc2ccccc2)C1=O | 0 |
| N#C[C@H]1CC[C@H](Oc2ccccc2)C1=O | 0 |

### C4H3N3O3S

| isomer | relative enthalpy (kJ/mol) |
| --- | --- |
| O=C(O)c1nnc(/C=N\O)s1 | 0 |
| O=C(O)c1nnc(/C=N/O)s1 | 0 |

### C12H20N2O4S3

| isomer | relative enthalpy (kJ/mol) |
| --- | --- |
| CSc1ccsc1O[C@H](C)OC[C@@H]1CC(NO)(NO)CS1 | 14 |
| CSc1ccsc1O[C@H](C)OC[C@H]1CC(NO)(NO)CS1 | 0 |

### C11H9F3N4O4S

| isomer | relative enthalpy (kJ/mol) |
| --- | --- |
| O=S(=O)(c1ccncn1)[C@H]1Cc2nonc2[C@@H](OC(F)(F)F)C1 | 6 |
| O=S(=O)(c1ccncn1)[C@H]1Cc2nonc2[C@H](OC(F)(F)F)C1 | 0 |

### C6H14ClNO2

| isomer | relative enthalpy (kJ/mol) |
| --- | --- |
| CN(C)[C@H](O)[C@@H](O)CCCl | 6 |
| CN(C)[C@H](O)[C@H](O)CCCl | 0 |